Relaxed molecules: computed positions (Å); atoms in the order of the SMILES, hydrogens last

N#Cc1ccc(/C=C/C=C/C=C\CCl)cc1:

Bonds of each atom but hydrogen, with their lengths:
N1: C2 1.158
C2: N1 1.158, C3 1.433
C3: C2 1.433, C4 1.394, C16 1.399
C4: C3 1.394, C5 1.386, H17 1.081
C5: C4 1.386, C6 1.400, H18 1.082
C6: C5 1.400, C7 1.459, C15 1.402
C7: C6 1.459, C8 1.348, H19 1.085
C8: C7 1.348, C9 1.441, H20 1.084
C9: C8 1.441, C10 1.350, H21 1.086
C10: C9 1.350, C11 1.446, H22 1.083
C11: C10 1.446, C12 1.344, H23 1.084
C12: C11 1.344, C13 1.485, H24 1.083
C13: C12 1.485, Cl14 1.800, H25 1.086, H26 1.084
Cl14: C13 1.800
C15: C6 1.402, C16 1.383, H27 1.081
C16: C3 1.399, C15 1.383, H28 1.080

Double bonds: C7=C8, C9=C10, C11=C12
Triple bond: N1#C2
Aromatic bonds: C3:C4, C3:C16, C4:C5, C5:C6, C6:C15, C15:C16

C7=C8 E: C6 and C9 on opposite sides
C9=C10 E: C8 and C11 on opposite sides
C11=C12 Z: C10 and C13 on the same side

atom x y z
N1 2.273 -3.366 -6.224
C2 1.761 -2.935 -5.279
C3 1.124 -2.399 -4.113
C4 -0.214 -2.688 -3.851
C5 -0.821 -2.163 -2.721
C6 -0.117 -1.341 -1.833
C7 -0.815 -0.812 -0.666
C8 -0.317 0.044 0.248
C9 -1.078 0.520 1.375
C10 -0.592 1.381 2.294
C11 -1.370 1.837 3.424
C12 -0.976 2.710 4.367
C13 0.341 3.394 4.411
Cl14 1.343 2.752 5.761
C15 1.229 -1.065 -2.110
C16 1.845 -1.584 -3.234
H17 -0.769 -3.320 -4.530
H18 -1.860 -2.387 -2.520
H19 -1.839 -1.148 -0.542
H20 0.699 0.411 0.159
H21 -2.097 0.158 1.476
H22 0.427 1.731 2.183
H23 -2.367 1.421 3.508
H24 -1.652 2.940 5.181
H25 0.232 4.456 4.608
H26 0.923 3.259 3.506
H27 1.805 -0.441 -1.441
H28 2.883 -1.366 -3.440

Cc1ccc(CCCO)cc1:

Bonds of each atom but hydrogen, with their lengths:
C1: C2 1.504, H12 1.088, H13 1.089, H14 1.092
C2: C1 1.504, C3 1.394, C11 1.393
C3: C2 1.394, C4 1.390, H15 1.083
C4: C3 1.390, C5 1.395, H16 1.084
C5: C4 1.395, C6 1.503, C10 1.393
C6: C5 1.503, C7 1.532, H17 1.090, H18 1.090
C7: C6 1.532, C8 1.512, H19 1.092, H20 1.092
C8: C7 1.512, O9 1.425, H21 1.093, H22 1.094
O9: C8 1.425, H23 0.957
C10: C5 1.393, C11 1.392, H24 1.083
C11: C2 1.393, C10 1.392, H25 1.082

Aromatic bonds: C2:C3, C2:C11, C3:C4, C4:C5, C5:C10, C10:C11

atom x y z
C1 1.754 1.885 -2.929
C2 1.312 1.167 -1.684
C3 1.146 1.854 -0.482
C4 0.757 1.188 0.674
C5 0.521 -0.187 0.668
C6 0.046 -0.890 1.909
C7 -1.444 -0.656 2.179
C8 -2.336 -1.161 1.067
O9 -2.124 -2.564 0.938
C10 0.688 -0.873 -0.533
C11 1.077 -0.206 -1.691
H12 1.404 2.915 -2.932
H13 1.371 1.391 -3.821
H14 2.843 1.904 -3.003
H15 1.321 2.922 -0.451
H16 0.635 1.744 1.596
H17 0.616 -0.537 2.769
H18 0.223 -1.961 1.816
H19 -1.727 -1.155 3.108
H20 -1.632 0.412 2.309
H21 -3.381 -0.953 1.310
H22 -2.092 -0.651 0.130
H23 -2.677 -2.888 0.227
H24 0.500 -1.939 -0.561
H25 1.196 -0.760 -2.613

COCCSC(=O)CC=O:

Bonds of each atom but hydrogen, with their lengths:
C1: O2 1.409, H11 1.086, H12 1.094, H13 1.093
O2: C1 1.409, C3 1.407
C3: O2 1.407, C4 1.510, H14 1.097, H15 1.096
C4: C3 1.510, S5 1.803, H16 1.089, H17 1.088
S5: C4 1.803, C6 1.760
C6: S5 1.760, O7 1.210, C8 1.513
O7: C6 1.210
C8: C6 1.513, C9 1.514, H18 1.087, H19 1.093
C9: C8 1.514, O10 1.204, H20 1.101
O10: C9 1.204

Double bonds: C6=O7, C9=O10

atom x y z
C1 -2.758 1.661 -1.077
O2 -1.356 1.698 -1.214
C3 -0.713 1.685 0.037
C4 0.777 1.624 -0.198
S5 1.305 0.070 -0.944
C6 1.482 -0.890 0.520
O7 1.254 -0.482 1.636
C8 1.929 -2.312 0.262
C9 0.948 -3.290 0.873
O10 0.585 -4.291 0.312
H11 -3.181 1.668 -2.077
H12 -3.125 2.531 -0.525
H13 -3.079 0.755 -0.556
H14 -0.953 2.597 0.598
H15 -1.038 0.825 0.634
H16 1.314 1.729 0.743
H17 1.081 2.411 -0.885
H18 2.059 -2.532 -0.795
H19 2.883 -2.438 0.781
H20 0.585 -3.023 1.878